## Conformers (calculated, gas phase, atoms numbered as in the SMILES, hydrogens last, from a machine-learned potential, ±0.004 eV)

### CCCNC(=O)OCCN

conformer  shape                                                                                      ΔE (eV)
1          C1-C2-C3-N4 63°; C2-C3-N4-C5 81°; C3-N4-C5-O6 6°; N4-C5-O7-C8 180°; C5-O7-C8-C9 -99°       0.000
2          C1-C2-C3-N4 -180°; C2-C3-N4-C5 79°; C3-N4-C5-O6 10°; N4-C5-O7-C8 -177°; C5-O7-C8-C9 -180°  0.004
3          C1-C2-C3-N4 62°; C2-C3-N4-C5 79°; C3-N4-C5-O6 8°; N4-C5-O7-C8 -176°; C5-O7-C8-C9 83°       0.006
4          C1-C2-C3-N4 -62°; C2-C3-N4-C5 100°; C3-N4-C5-O6 3°; N4-C5-O7-C8 -179°; C5-O7-C8-C9 -178°   0.006
5          C1-C2-C3-N4 62°; C2-C3-N4-C5 80°; C3-N4-C5-O6 3°; N4-C5-O7-C8 -173°; C5-O7-C8-C9 93°       0.030

### CCCNC(=O)OCF

conformer  shape                                                                                        ΔE (eV)
1          C1-C2-C3-N4 -179°; C2-C3-N4-C5 79°; C3-N4-C5-O6 7°; N4-C5-O7-C8 173°; C5-O7-C8-F9 -86°       0.000
2          C1-C2-C3-N4 179°; C2-C3-N4-C5 78°; C3-N4-C5-O6 -170°; N4-C5-O7-C8 -175°; C5-O7-C8-F9 87°     0.070
3          C1-C2-C3-N4 -62°; C2-C3-N4-C5 -77°; C3-N4-C5-O6 171°; N4-C5-O7-C8 175°; C5-O7-C8-F9 -88°     0.071
4          C1-C2-C3-N4 63°; C2-C3-N4-C5 -100°; C3-N4-C5-O6 178°; N4-C5-O7-C8 -173°; C5-O7-C8-F9 88°     0.086
5          C1-C2-C3-N4 -178°; C2-C3-N4-C5 -171°; C3-N4-C5-O6 -172°; N4-C5-O7-C8 -176°; C5-O7-C8-F9 87°  0.097